**Conformers (computed, gas phase, atoms numbered as in the SMILES, hydrogens last, ±0.4 kJ/mol)**

NC(=O)/C(=C\CC(=O)O)C1CC1:

conformer	shape	relative energy (kJ/mol)
1	H13-N1-C2-O3 0°; N1-C2-C4-C5 153°; C4-C5-C6-C7 96°; C5-C6-C7-O8 103°; C6-C7-O9-H18 0°; hydrogen bond O9-H···O3 1.72 Å	0.00
2	H13-N1-C2-O3 -170°; N1-C2-C4-C5 157°; C4-C5-C6-C7 94°; C5-C6-C7-O8 102°; C6-C7-O9-H18 0°; hydrogen bond O9-H···O3 1.72 Å	3.74
3	H13-N1-C2-O3 -2°; N1-C2-C4-C5 51°; C4-C5-C6-C7 -98°; C5-C6-C7-O8 65°; C6-C7-O9-H18 180°; hydrogen bond N1-H···O8 2.01 Å	10.41
4	H13-N1-C2-O3 -7°; N1-C2-C4-C5 -171°; C4-C5-C6-C7 170°; C5-C6-C7-O8 1°; C6-C7-O9-H18 -180°	10.57

C[P@@](CC#Cc1ccccc1)[C@@H]1CNC[C@@H]2CCCN[C@@H]21:

conformer	shape	relative energy (kJ/mol)
1	C1-P2-C3-C4 54°; C1-P2-C12-C13 -159°	0.00
2	C1-P2-C3-C4 53°; C1-P2-C12-C13 -160°	0.75
3	C1-P2-C3-C4 -67°; C1-P2-C12-C13 -162°	8.46
4	C1-P2-C3-C4 177°; C1-P2-C12-C13 -168°	9.83
5	C1-P2-C3-C4 -69°; C1-P2-C12-C13 -64°	13.00

C[P@@](CC#Cc1ccccc1)[C@@H]1CNC[C@@H]2CCCN[C@H]21:

conformer	shape	relative energy (kJ/mol)
1	C1-P2-C3-C4 54°; C1-P2-C12-C13 -145°; P2 on C12 equatorial; C17 on C16 equatorial; N20 on C21 equatorial; C15 on C16 equatorial; C12 on C21 equatorial	0.00
2	C1-P2-C3-C4 34°; C1-P2-C12-C13 -62°; P2 on C12 equatorial; C17 on C16 equatorial; N20 on C21 equatorial; C15 on C16 equatorial; C12 on C21 equatorial	1.67
3	C1-P2-C3-C4 -66°; C1-P2-C12-C13 -141°; P2 on C12 equatorial; C17 on C16 equatorial; N20 on C21 equatorial; C15 on C16 equatorial; C12 on C21 equatorial	9.06
4	C1-P2-C3-C4 -175°; C1-P2-C12-C13 -139°; P2 on C12 equatorial; C17 on C16 equatorial; N20 on C21 equatorial; C15 on C16 equatorial; C12 on C21 equatorial	9.32
5	C1-P2-C3-C4 166°; C1-P2-C12-C13 101°; P2 on C12 equatorial; C17 on C16 equatorial; N20 on C21 equatorial; C15 on C16 equatorial; C12 on C21 equatorial	14.63

C[P@@](CC#Cc1ccccc1)[C@@H]1CNC[C@H]2CCCN[C@@H]21:

conformer	shape	relative energy (kJ/mol)
1	C1-P2-C3-C4 56°; C1-P2-C12-C13 -155°; P2 on C12 axial; C17 on C16 equatorial; N20 on C21 equatorial; C15 on C16 equatorial; C12 on C21 equatorial	0.00
2	C1-P2-C3-C4 180°; C1-P2-C12-C13 -79°; P2 on C12 axial; C17 on C16 equatorial; N20 on C21 equatorial; C15 on C16 equatorial; C12 on C21 equatorial	7.65
3	C1-P2-C3-C4 -64°; C1-P2-C12-C13 -153°; P2 on C12 axial; C17 on C16 equatorial; N20 on C21 equatorial; C15 on C16 equatorial; C12 on C21 equatorial	7.77
4	C1-P2-C3-C4 159°; C1-P2-C12-C13 97°; P2 on C12 axial; C17 on C16 equatorial; N20 on C21 equatorial; C15 on C16 equatorial; C12 on C21 equatorial	13.98
5	C1-P2-C3-C4 -72°; C1-P2-C12-C13 106°; P2 on C12 axial; C17 on C16 equatorial; N20 on C21 equatorial; C15 on C16 equatorial; C12 on C21 equatorial	20.50

C[P@@](CC#Cc1ccccc1)[C@H]1CNC[C@@H]2CCCN[C@@H]21:

conformer	shape	relative energy (kJ/mol)
1	C1-P2-C3-C4 63°; C1-P2-C12-C13 69°	0.00
2	C1-P2-C3-C4 61°; C1-P2-C12-C13 59°	6.20
3	C1-P2-C3-C4 174°; C1-P2-C12-C13 57°	6.27
4	C1-P2-C3-C4 175°; C1-P2-C12-C13 58°	6.48
5	C1-P2-C3-C4 -71°; C1-P2-C12-C13 60°	7.84

N[C@@H](S)CB(O)O:

conformer	shape	relative energy (kJ/mol)
1	H8-N1-C2-S3 -58°; N1-C2-S3-H11 176°; N1-C2-C4-B5 58°; C2-C4-B5-O6 152°; C4-B5-O6-H14 178°; hydrogen bond O7-H···N1 1.94 Å	0.00
2	H8-N1-C2-S3 50°; N1-C2-S3-H11 66°; N1-C2-C4-B5 171°; C2-C4-B5-O6 135°; C4-B5-O6-H14 -4°	18.47
3	H8-N1-C2-S3 179°; N1-C2-S3-H11 -50°; N1-C2-C4-B5 63°; C2-C4-B5-O6 7°; C4-B5-O6-H14 178°	32.81
4	H8-N1-C2-S3 171°; N1-C2-S3-H11 162°; N1-C2-C4-B5 62°; C2-C4-B5-O6 -174°; C4-B5-O6-H14 -179°	38.81
5	H8-N1-C2-S3 59°; N1-C2-S3-H11 -85°; N1-C2-C4-B5 175°; C2-C4-B5-O6 135°; C4-B5-O6-H14 179°	40.39